## Calculated isomers (gas phase, 298.15 K)

### C11H13NO2 (±0.01 eV)

isomer	enthalpy above the lowest of these (eV)
CC(=O)/C=C/OCc1ccc(N)cc1	0.000
CC(=O)/C=C\OCc1ccc(N)cc1	0.092

### C7H8N2O (±0.02 eV)

isomer	enthalpy above the lowest of these (eV)
CCc1ncc(C=O)cn1	0.000
Oc1ncc(C2CC2)cn1	0.377
C=Cc1cnc(OC)nc1	0.547
C=Cc1ncc(CO)cn1	0.581

### C8H9N3O3S (±0.03 eV)

isomer	enthalpy above the lowest of these (eV)
COCOCc1snc(C#N)c1/C=N/O	0.000
C#Cc1nncnc1OCCS(C)(=O)=O	0.321
CONC(=S)Nc1ccc([N+](=O)[O-])cc1	1.248

### C7H12O2S (±0.009 eV)

isomer	enthalpy above the lowest of these (eV)
C=C(C)C/C(O)=C/[S@@](C)=O	0.000
C=C(C)C/C(O)=C\[S@@](C)=O	0.266

### C7H12O5S2 (±0.03 eV)

isomer	enthalpy above the lowest of these (eV)
CS(=O)(=O)[C@@H]1CC[C@@H](S(C)(=O)=O)C1=O	0.000
CS(=O)(=O)C/C=C/C(=O)CS(C)(=O)=O	0.687

### C11H21F (±0.01 eV)

isomer	enthalpy above the lowest of these (eV)
CC[C@@]1(C(C)C)C[C@H](F)C[C@H]1C	0.000
CC[C@@]1(C(C)C)C[C@@H](F)C[C@H]1C	0.027
CC[C@@]1(C(C)C)C[C@@H](F)C[C@@H]1C	0.035
CC[C@@]1(C(C)C)C[C@H](F)C[C@@H]1C	0.094

### C6H3FN2 (±0.018 eV)

isomer	enthalpy above the lowest of these (eV)
N#Cc1ccnc(F)c1	0.000
N#Cc1cccc(F)n1	0.010

### C7H14O (±0.008 eV)

isomer	enthalpy above the lowest of these (eV)
CC(C)/C=C/[C@@H](C)O	0.000
CC(C)/C=C\[C@@H](C)O	0.080